Calculated reaction enthalpies from bond strengths (isolated molecules, 298.15 K, bond dissociation enthalpies in kcal/mol, ±0.4 kcal/mol)

COBCCN + methane, C -> dimethyl ether, COC + BCCN: ΔH 58.0 kcal/mol
  broken: O-B in COBCCN 140.4, C-H in methane, C 104.7
  formed: O-C in dimethyl ether, COC 83.5, B-H in BCCN 103.6

CS(=O)(=O)CBN + hydrogen fluoride, F -> CS(=O)(=O)CBF + ammonia, N: ΔH 3.3 kcal/mol
  broken: B-N in CS(=O)(=O)CBN 143.9, F-H in hydrogen fluoride, F 136.3
  formed: B-F in CS(=O)(=O)CBF 169.7, N-H in ammonia, N 107.2